Bond strengths of CC(=O)OC=CC=O (computed, isolated molecules, 298.15 K, ±1.9 kJ/mol)

bond: radicals formed; bond dissociation enthalpy (kJ/mol)
C-O: acetyl radical, C[C]=O + [O]C=CC=O; 323
C-H: CC(=O)OC=C[C]=O + hydrogen atom, [H]; 377
C-C: methyl radical, [CH3] + O=[C]OC=CC=O; 403
C-H: [CH2]C(=O)OC=CC=O + hydrogen atom, [H]; 411
C-C: [CH]=COC(C)=O + formyl radical, [CH]=O; 420
C-O: CC([O])=O + [CH]=CC=O; 427
C-H: CC(=O)O[C]=CC=O + hydrogen atom, [H]; 475
C-H: CC(=O)OC=[C]C=O + hydrogen atom, [H]; 483